Effects of one substituent (computed, isolated molecules, 298.15 K, from a machine-learned potential, ±2 kJ/mol)

Bond dissociation enthalpy

{"substituent": "4-chlorophenyl", "molecule": "Clc1ccc(CCC(Cl)C2CC2)cc1", "product": "Clc1ccc(C[CH]C(Cl)C2CC2)cc1 + [H]", "bond_dissociation_enthalpy_kj_per_mol": 413}
{"substituent": "2-furyl", "molecule": "ClC(CCc1ccco1)C1CC1", "product": "ClC([CH]Cc1ccco1)C1CC1 + [H]", "bond_dissociation_enthalpy_kj_per_mol": 416}
{"substituent": "nitro", "molecule": "O=[N+]([O-])CCC(Cl)C1CC1", "product": "O=[N+]([O-])C[CH]C(Cl)C1CC1 + [H]", "bond_dissociation_enthalpy_kj_per_mol": 419}
{"substituent": "methyl", "molecule": "CCCC(Cl)C1CC1", "product": "CC[CH]C(Cl)C1CC1 + [H]", "bond_dissociation_enthalpy_kj_per_mol": 415}
{"substituent": "H", "molecule": "CCC(Cl)C1CC1", "product": "C[CH]C(Cl)C1CC1 + [H]", "bond_dissociation_enthalpy_kj_per_mol": 413}
{"substituent": "chloro", "molecule": "ClCCC(Cl)C1CC1", "product": "ClC[CH]C(Cl)C1CC1 + [H]", "bond_dissociation_enthalpy_kj_per_mol": 415}

Deprotonation enthalpy

{"substituent": "H", "molecule": "O=[N+]([O-])c1ncc[nH]1", "product": "O=[N+]([O-])c1ncc[n-]1", "deprotonation_enthalpy_kj_per_mol": 1375}
{"substituent": "amino", "molecule": "Nc1c[nH]c([N+](=O)[O-])n1", "product": "Nc1c[n-]c([N+](=O)[O-])n1", "deprotonation_enthalpy_kj_per_mol": 1381}
{"substituent": "ethynyl", "molecule": "C#Cc1c[nH]c([N+](=O)[O-])n1", "product": "C#Cc1c[n-]c([N+](=O)[O-])n1", "deprotonation_enthalpy_kj_per_mol": 1346}
{"substituent": "tert-butyl", "molecule": "CC(C)(C)c1c[nH]c([N+](=O)[O-])n1", "product": "CC(C)(C)c1c[n-]c([N+](=O)[O-])n1", "deprotonation_enthalpy_kj_per_mol": 1377}
{"substituent": "cyano", "molecule": "N#Cc1c[nH]c([N+](=O)[O-])n1", "product": "N#Cc1c[n-]c([N+](=O)[O-])n1", "deprotonation_enthalpy_kj_per_mol": 1304}
{"substituent": "methyl", "molecule": "Cc1c[nH]c([N+](=O)[O-])n1", "product": "Cc1c[n-]c([N+](=O)[O-])n1", "deprotonation_enthalpy_kj_per_mol": 1382}
{"substituent": "mercapto", "molecule": "O=[N+]([O-])c1nc(S)c[nH]1", "product": "O=[N+]([O-])c1nc(S)c[n-]1", "deprotonation_enthalpy_kj_per_mol": 1349}
{"substituent": "cyclopropyl", "molecule": "O=[N+]([O-])c1nc(C2CC2)c[nH]1", "product": "O=[N+]([O-])c1nc(C2CC2)c[n-]1", "deprotonation_enthalpy_kj_per_mol": 1376}
{"substituent": "hydroxymethyl", "molecule": "O=[N+]([O-])c1nc(CO)c[nH]1", "product": "O=[N+]([O-])c1nc(CO)c[n-]1", "deprotonation_enthalpy_kj_per_mol": 1354}
{"substituent": "dimethylamino", "molecule": "CN(C)c1c[nH]c([N+](=O)[O-])n1", "product": "CN(C)c1c[n-]c([N+](=O)[O-])n1", "deprotonation_enthalpy_kj_per_mol": 1381}
{"substituent": "carboxy", "molecule": "O=C(O)c1c[nH]c([N+](=O)[O-])n1", "product": "O=C(O)c1c[n-]c([N+](=O)[O-])n1", "deprotonation_enthalpy_kj_per_mol": 1307}
{"substituent": "bromo", "molecule": "O=[N+]([O-])c1nc(Br)c[nH]1", "product": "O=[N+]([O-])c1nc(Br)c[n-]1", "deprotonation_enthalpy_kj_per_mol": 1337}
{"substituent": "chloro", "molecule": "O=[N+]([O-])c1nc(Cl)c[nH]1", "product": "O=[N+]([O-])c1nc(Cl)c[n-]1", "deprotonation_enthalpy_kj_per_mol": 1339}
{"substituent": "methoxycarbonyl", "molecule": "COC(=O)c1c[nH]c([N+](=O)[O-])n1", "product": "COC(=O)c1c[n-]c([N+](=O)[O-])n1", "deprotonation_enthalpy_kj_per_mol": 1339}
{"substituent": "carbamoyl", "molecule": "NC(=O)c1c[nH]c([N+](=O)[O-])n1", "product": "NC(=O)c1c[n-]c([N+](=O)[O-])n1", "deprotonation_enthalpy_kj_per_mol": 1338}
{"substituent": "formyl", "molecule": "O=Cc1c[nH]c([N+](=O)[O-])n1", "product": "O=Cc1c[n-]c([N+](=O)[O-])n1", "deprotonation_enthalpy_kj_per_mol": 1325}
{"substituent": "vinyl", "molecule": "C=Cc1c[nH]c([N+](=O)[O-])n1", "product": "C=Cc1c[n-]c([N+](=O)[O-])n1", "deprotonation_enthalpy_kj_per_mol": 1364}
{"substituent": "aminomethyl", "molecule": "NCc1c[nH]c([N+](=O)[O-])n1", "product": "NCc1c[n-]c([N+](=O)[O-])n1", "deprotonation_enthalpy_kj_per_mol": 1368}
{"substituent": "hydroxy", "molecule": "O=[N+]([O-])c1nc(O)c[nH]1", "product": "O=[N+]([O-])c1nc(O)c[n-]1", "deprotonation_enthalpy_kj_per_mol": 1368}
{"substituent": "fluoro", "molecule": "O=[N+]([O-])c1nc(F)c[nH]1", "product": "O=[N+]([O-])c1nc(F)c[n-]1", "deprotonation_enthalpy_kj_per_mol": 1347}